Computed geometry (isolated molecules, Å, at the energy minimum)

COC(=O)c1ccc(Cc2ccccc2)o1, C13H12O3:

Rotational constants (GHz): 1.940, 0.204, 0.197

28
COC(=O)c1ccc(Cc2ccccc2)o1 C13H12O3
C -0.002 0.210 -0.156
H 0.489 5.910 -1.428
O 0.176 1.386 -0.809
H 1.442 2.066 2.127
C 1.101 3.601 -0.339
C 0.181 -4.210 0.696
C 0.983 1.617 1.265
H -2.922 -3.737 1.965
H -1.633 -0.548 -1.265
C -2.023 -3.550 1.396
H -2.741 -1.693 0.593
H -1.049 -5.353 2.034
H 1.175 -2.869 -0.654
C -0.772 -2.145 -0.125
C -0.649 -0.883 -0.935
C 1.030 5.188 -2.033
C 0.779 2.235 0.072
H -0.060 -1.068 -1.835
C -0.971 -4.458 1.435
H 2.096 5.384 -1.953
H 1.003 -4.912 0.720
C -1.921 -2.399 0.621
H 0.456 -0.494 1.849
C 0.278 -3.060 -0.079
O 0.733 3.857 -1.601
O 1.640 4.399 0.389
C 0.473 0.294 1.117
H 0.707 5.235 -3.067

COC(=O)c1ccc(Cl)o1, C6H5ClO3:

Rotational constants (GHz): 2.753, 0.616, 0.505

15
COC(=O)c1ccc(Cl)o1 C6H5ClO3
O -0.298 -1.280 -1.630
C 2.107 -0.315 1.836
C -2.298 0.393 -1.953
C 0.495 -0.204 0.299
C 1.584 -0.932 0.663
H -3.011 1.202 -1.841
H -1.769 0.472 -2.898
C -0.421 -0.386 -0.829
H 2.962 -0.600 2.420
H 1.953 -1.799 0.145
Cl 1.294 1.910 3.300
C 1.283 0.738 2.080
O -1.384 0.539 -0.859
O 0.298 0.833 1.168
H -2.796 -0.571 -1.900

COC(=O)c1ccc(N)o1, C6H7NO3:

Rotational constants (GHz): 4.026, 0.763, 0.645

17
COC(=O)c1ccc(N)o1 C6H7NO3
C -2.369 -2.581 -0.155
H -2.671 -3.181 0.696
C -0.912 -0.817 -0.581
C 0.052 0.097 0.012
N 2.096 2.778 -0.746
H -1.932 -3.207 -0.930
C 0.545 0.255 1.270
H -3.221 -2.048 -0.570
O -1.238 -0.831 -1.742
H 0.268 -0.338 2.124
O -1.401 -1.659 0.350
C 1.475 1.331 1.218
H 2.956 3.075 -0.318
O 0.625 1.019 -0.830
H 2.197 2.615 -1.735
C 1.472 1.746 -0.084
H 2.057 1.744 2.021

COC(=O)c1ccc(OS(=O)(=O)O)o1, C6H6O7S:

Rotational constants (GHz): 1.602, 0.329, 0.291

20
COC(=O)c1ccc(OS(=O)(=O)O)o1 C6H6O7S
C 3.771 -1.166 0.413
C 0.533 0.321 -0.253
C 1.555 -0.461 0.445
O -0.687 0.373 0.365
C -0.840 1.506 -1.566
C -1.484 1.084 -0.453
H 3.951 -0.797 1.418
H 3.504 -2.218 0.459
O -3.267 -1.047 -0.507
O 1.359 -1.064 1.470
O -4.894 0.450 0.631
O 2.719 -0.415 -0.210
C 0.492 1.006 -1.425
O -2.746 1.294 -0.016
H 4.641 -1.017 -0.215
S -3.592 -0.022 0.410
H -2.082 -0.687 1.702
O -2.984 -0.344 1.809
H 1.314 1.124 -2.108
H -1.264 2.079 -2.369

COC(=O)c1ccc([S@@](C)=O)o1, C7H8O4S:

Rotational constants (GHz): 2.502, 0.385, 0.346

20
COC(=O)c1ccc([S@@](C)=O)o1 C7H8O4S
H -0.794 -3.009 0.946
H 2.706 2.629 -3.085
C -0.866 0.940 1.622
C 0.779 0.504 -1.650
O 1.464 1.639 -1.847
O -0.695 -0.537 -0.062
H 2.934 0.857 -3.087
S -2.357 -1.460 1.853
H -1.687 -3.661 2.352
H 1.541 1.564 -3.921
O -2.607 -0.975 3.225
C -1.161 -2.799 1.949
C -1.235 -0.280 1.150
C 0.058 0.556 -0.374
H -0.356 -2.491 2.612
C 2.209 1.666 -3.071
O 0.762 -0.429 -2.411
H 0.490 2.435 0.620
H -1.173 1.366 2.560
C -0.012 1.485 0.618

COC(=O)c1ccc([Si](C)(C)C)o1, C9H14O3Si:

Rotational constants (GHz): 1.392, 0.357, 0.312

27
COC(=O)c1ccc([Si](C)(C)C)o1 C9H14O3Si
C -0.797 1.524 0.959
C 1.207 -2.643 0.134
H 3.441 0.104 -1.781
H 0.906 -2.175 -3.086
Si 1.473 -1.128 -0.917
C 0.330 2.279 1.067
H 3.749 -1.630 -1.725
H 0.147 -2.775 0.354
H -4.920 0.194 1.272
C 0.563 -1.299 -2.534
H 0.390 3.245 1.536
H -0.508 -1.409 -2.361
O -2.457 2.824 2.003
H 2.394 1.803 0.330
C 3.287 -0.800 -1.190
H 3.814 -0.680 -0.243
C -4.353 1.066 1.576
C 0.797 0.360 -0.008
O -0.537 0.360 0.313
C -2.157 1.809 1.423
O -3.014 0.823 1.132
C 1.360 1.524 0.441
H 0.713 -0.422 -3.164
H -4.376 1.185 2.655
H 1.558 -3.539 -0.380
H 1.738 -2.564 1.082
H -4.748 1.965 1.110